## Reaction energies (computed, gas phase, 298.15 K, from a machine-learned potential, ±3 kJ/mol)

| reaction | type | reaction enthalpy (kJ/mol) | Gibbs energy of reaction (kJ/mol) |
| --- | --- | --- | --- |
| CP[Si](C)(C)C + ClCl -> CP[Si](C)(C)CCl + Cl | chlorination of a saturated carbon | -107 | -106 |
| CP[Si](C)(C)C + ClCl -> C[Si](C)(C)PCCl + Cl | chlorination of a saturated carbon | -110 | -106 |
| C=COCC(=C)N(C)C + C -> C=C(C)N(C)C + C=COC | exchange of groups with methane | 15 | 7 |
| C=COCC(=C)N(C)C + BrBr -> C=COCC(Br)(CBr)N(C)C | addition of bromine to the C=C bond | -123 | -75 |
| C=COCC(=C)N(C)C + C=CC=C -> C=COCC1(N(C)C)CC=CCC1 | Diels-Alder reaction with 1,3-butadiene | -138 | -73 |
| C=COCC(=C)N(C)C + Cl -> C=C(COC(C)Cl)N(C)C | addition of hydrogen chloride to the C=C bond | -78 | -32 |
| CC(=O)C=CCCN + Br -> CC(=O)C(Br)CCCN | addition of hydrogen bromide to the C=C bond | -58 | -12 |
| CC(=O)C=CCCN + C -> C=CC(C)=O + CCCN | exchange of groups with methane | 26 | 18 |
| CC(=O)C=CCCN + BrBr -> CC(=O)C(Br)C(Br)CCN | addition of bromine to the C=C bond | -109 | -56 |
| CC(=O)C=CCCN + O -> CC(=O)CC(O)CCN | addition of water to the C=C bond | -50 | 1 |
| CC(=O)N1CCCC1 + ClCl -> CC(=O)N1CCC(Cl)C1 + Cl | chlorination of a saturated carbon | -127 | -124 |
| CC(=O)N1CCCC1 + C -> CC + O=CN1CCCC1 | exchange of groups with methane | 35 | 32 |
| CC(=O)N1CCCC1 + ClCl -> CC(=O)N1CCCC1Cl + Cl | chlorination of a saturated carbon | -142 | -138 |